**Reaction thermochemistry (calculated, isolated molecules, 298.15 K, ±0.4 to 1 kcal/mol)**

reaction	heat of reaction (kcal/mol)	ΔG (kcal/mol)
COCCC(=O)c1ccc(C#N)cc1 + hydroxylamine, NO → COCCC(=NO)c1ccc(C#N)cc1 + water, O	-11.9	-10.1
COCCC(=O)c1ccc(C#N)cc1 + hydrogen, [H][H] → COCCC(O)c1ccc(C#N)cc1	-16.1	-7.0
COCCC(=O)c1ccc(C#N)cc1 + hydrogen cyanide, C#N → COCCC(O)(C#N)c1ccc(C#N)cc1	-12.0	-0.1
COCCC(=O)c1ccc(C#N)cc1 + chlorine, ClCl → COCCC(=O)c1ccc(C#N)c(Cl)c1 + hydrogen chloride, Cl	-27.0	-26.7
COCCC(=O)c1ccc(C#N)cc1 + methylamine, CN → CN=C(CCOC)c1ccc(C#N)cc1 + water, O	-0.7	0.7
COCCC(=O)c1ccc(C#N)cc1 + water, O → COCCC(=O)c1ccc(C(N)=O)cc1	-18.2	-7.1
COCCC(=O)c1ccc(C#N)cc1 + water, O → COCCC(O)(O)c1ccc(C#N)cc1	-7.8	4.4
COCCC(=O)c1ccc(C#N)cc1 + methane, C → hydrogen cyanide, C#N + COCCC(=O)c1ccc(C)cc1	7.3	5.9
COCCC=O + water, O → COCCC(O)O	-9.8	2.3
COCCC=O + hydrogen cyanide, C#N → COCCC(O)C#N	-16.4	-4.5
COCCC=O + methanol, CO → COCCC(O)OC	-14.5	-0.9
COCCC=O + hydroxylamine, NO → COCCC=NO + water, O	-13.0	-11.7
COCCC=O + hydrogen, [H][H] → COCCCO	-18.6	-9.3
COCCC=O + chlorine, ClCl → COCC(Cl)C=O + hydrogen chloride, Cl	-26.9	-26.5
COCCC=O + methylamine, CN → CN=CCCOC + water, O	-5.1	-3.7
COCCC=O + methane, C → propanal, CCC=O + dimethyl ether, COC	4.9	3.5
COc1ccc(C(=O)CC(C)=O)cc1 + hydrogen cyanide, C#N → COc1ccc(C(O)(C#N)CC(C)=O)cc1	-8.9	2.7
COc1ccc(C(=O)CC(C)=O)cc1 + hydrogen cyanide, C#N → COc1ccc(C(=O)CC(C)(O)C#N)cc1	-12.8	-0.5
COc1ccc(C(=O)CC(C)=O)cc1 + methylamine, CN → CN=C(CC(C)=O)c1ccc(OC)cc1 + water, O	0.8	2.1
COc1ccc(C(=O)CC(C)=O)cc1 + chlorine, ClCl → COc1ccc(C(=O)CC(=O)CCl)cc1 + hydrogen chloride, Cl	-25.0	-24.1
COc1ccc(C(=O)CC(C)=O)cc1 + water, O → COc1ccc(C(O)(O)CC(C)=O)cc1	-5.1	6.9
COc1ccc(C(=O)CC(C)=O)cc1 + nitric acid, O[N+](=O)[O-] → COc1ccc(C(=O)CC(C)=O)cc1[N+](=O)[O-] + water, O	-23.5	-22.0
COc1ccc(C(=O)CC(C)=O)cc1 + hydrogen, [H][H] → COc1ccc(C(=O)CC(C)O)cc1	-16.7	-7.2
COc1ccc(C(=O)CC(C)=O)cc1 + water, O → COc1ccc(C(=O)CC(C)(O)O)cc1	-7.4	5.2
COc1ccc(C(=O)Cc2cccs2)cc1 + nitric acid, O[N+](=O)[O-] → COc1ccc(C(=O)Cc2ccc([N+](=O)[O-])s2)cc1 + water, O	-26.9	-25.2
COc1ccc(C(=O)Cc2cccs2)cc1 + methane, C → COc1ccc(C(C)=O)cc1 + 2-methylthiophene, Cc1cccs1	1.5	-1.9
COc1ccc(C(=O)Cc2cccs2)cc1 + chlorine, ClCl → O=C(Cc1cccs1)c1ccc(OCCl)cc1 + hydrogen chloride, Cl	-29.7	-28.8
COc1ccc(C(=O)Cc2cccs2)cc1 + hydrogen cyanide, C#N → COc1ccc(C(O)(C#N)Cc2cccs2)cc1	-8.9	2.5
COc1ccc(C(=O)Cc2cccs2)cc1 + methanol, CO → COc1ccc(C(O)(Cc2cccs2)OC)cc1	-8.3	4.8
COc1ccc(C(=O)Cc2cccs2)cc1 + hydroxylamine, NO → COc1ccc(C(Cc2cccs2)=NO)cc1 + water, O	-9.8	-8.1
COc1ccc(C(=O)Cc2cccs2)cc1 + methane, C → COc1ccc(C)cc1 + O=CCc1cccs1	12.2	7.9
COc1ccc(C(=O)Cc2cccs2)cc1 + chlorine, ClCl → COc1ccc(C(=O)Cc2cccs2)cc1Cl + hydrogen chloride, Cl	-27.2	-26.4
COc1ccc(CC(=O)C(=O)O)cc1 + methane, C → acetic acid, CC(=O)O + COc1ccc(CC=O)cc1	3.2	-0.3
COc1ccc(CC(=O)C(=O)O)cc1 + methanol, CO → COc1ccc(CC(O)(OC)C(=O)O)cc1	-11.9	1.4
COc1ccc(CC(=O)C(=O)O)cc1 + chlorine, ClCl → O=C(O)C(=O)Cc1ccc(OCCl)cc1 + hydrogen chloride, Cl	-29.9	-29.1
COc1ccc(CC(=O)C(=O)O)cc1 → COc1ccc(CC=O)cc1 + carbon dioxide, O=C=O	-5.8	-17.4
COc1ccc(CC(=O)C(=O)O)cc1 + chlorine, ClCl → COc1ccc(CC(=O)C(=O)O)cc1Cl + hydrogen chloride, Cl	-26.5	-25.9
COc1ccc(CC(=O)C(=O)O)cc1 + nitric acid, O[N+](=O)[O-] → COc1ccc(CC(=O)C(=O)O)c([N+](=O)[O-])c1 + water, O	-28.7	-26.6
COc1ccc(CC(=O)C(=O)O)cc1 + hydroxylamine, NO → COc1ccc(CC(=NO)C(=O)O)cc1 + water, O	-13.7	-11.9
COc1ccc(CC(=O)C(=O)O)cc1 + nitric acid, O[N+](=O)[O-] → COc1ccc(CC(=O)C(=O)O)cc1[N+](=O)[O-] + water, O	-23.5	-22.0
COc1ccc(CC(=O)C2CO2)cc1 + water, O → COc1ccc(CC(=O)C(O)CO)cc1	-25.6	-14.6
COc1ccc(CC(=O)C2CO2)cc1 + methanol, CO → COc1ccc(CC(O)(OC)C2CO2)cc1	-11.5	2.1
COc1ccc(CC(=O)C2CO2)cc1 + hydrogen cyanide, C#N → COc1ccc(CC(O)(C#N)C2CO2)cc1	-12.7	-1.1
COc1ccc(CC(=O)C2CO2)cc1 + nitric acid, O[N+](=O)[O-] → COc1ccc(CC(=O)C2CO2)cc1[N+](=O)[O-] + water, O	-24.4	-22.9
COc1ccc(CC(=O)C2CO2)cc1 + chlorine, ClCl → COc1ccc(CC(=O)C2CO2)c(Cl)c1 + hydrogen chloride, Cl	-29.8	-29.1
COc1ccc(CC(=O)C2CO2)cc1 + hydroxylamine, NO → COc1ccc(CC(=NO)C2CO2)cc1 + water, O	-11.7	-9.9
COc1ccc(CC(=O)C2CO2)cc1 + nitric acid, O[N+](=O)[O-] → COc1ccc(CC(=O)C2CO2)c([N+](=O)[O-])c1 + water, O	-30.1	-28.1
COc1ccc(CC(=O)C2CO2)cc1 + hydrogen, [H][H] → COc1ccc(CC(O)C2CO2)cc1	-17.1	-7.9
COc1ccc(CC(=O)CF)cc1 + chlorine, ClCl → COc1ccc(CC(=O)CF)cc1Cl + hydrogen chloride, Cl	-27.4	-26.7
COc1ccc(CC(=O)CF)cc1 + chlorine, ClCl → O=C(CF)Cc1ccc(OCCl)cc1 + hydrogen chloride, Cl	-30.0	-29.2
COc1ccc(CC(=O)CF)cc1 + methane, C → CCc1ccc(OC)cc1 + O=CCF	10.6	7.9
COc1ccc(CC(=O)CF)cc1 + chlorine, ClCl → COc1ccc(CC(=O)CF)c(Cl)c1 + hydrogen chloride, Cl	-29.7	-29.0
COc1ccc(CC(=O)CF)cc1 + chlorine, ClCl → COc1ccc(C(Cl)C(=O)CF)cc1 + hydrogen chloride, Cl	-26.0	-25.3
COc1ccc(CC(=O)CF)cc1 + methanol, CO → COc1ccc(CC(O)(CF)OC)cc1	-10.8	2.8
COc1ccc(CC(=O)CF)cc1 + nitric acid, O[N+](=O)[O-] → COc1ccc(CC(=O)CF)c([N+](=O)[O-])c1 + water, O	-29.5	-27.3
COc1ccc(CC(=O)CF)cc1 + hydrogen cyanide, C#N → COc1ccc(CC(O)(C#N)CF)cc1	-13.1	-1.3
COc1ccc(CC(=O)Cl)cc1 + chlorine, ClCl → COc1ccc(C(Cl)C(=O)Cl)cc1 + hydrogen chloride, Cl	-25.2	-24.5
COc1ccc(CC(=O)Cl)cc1 + nitric acid, O[N+](=O)[O-] → COc1ccc(CC(=O)Cl)cc1[N+](=O)[O-] + water, O	-24.0	-22.5
COc1ccc(CC(=O)Cl)cc1 + methane, C → acetyl chloride, CC(=O)Cl + COc1ccc(C)cc1	2.0	-1.1
COc1ccc(CC(=O)Cl)cc1 + chlorine, ClCl → COc1ccc(CC(=O)Cl)c(Cl)c1 + hydrogen chloride, Cl	-29.9	-29.1
COc1ccc(CC(=O)Cl)cc1 + methane, C → CCc1ccc(OC)cc1 + O=CCl	10.5	8.2
COc1ccc(CC(=O)Cl)cc1 + chlorine, ClCl → O=C(Cl)Cc1ccc(OCCl)cc1 + hydrogen chloride, Cl	-29.9	-29.1
COc1ccc(CC(=O)Cl)cc1 + chlorine, ClCl → COc1ccc(CC(=O)Cl)cc1Cl + hydrogen chloride, Cl	-27.3	-26.6
COc1ccc(CC(=O)Cl)cc1 + nitric acid, O[N+](=O)[O-] → COc1ccc(CC(=O)Cl)c([N+](=O)[O-])c1 + water, O	-28.8	-26.6